Tautomeric equilibria (computed, isolated molecules, 298.15 K, from a machine-learned potential, ±0.03 eV)

| tautomer A | tautomer B | ΔH (A to B) (eV) | ΔG (A to B) (eV) |
| --- | --- | --- | --- |
| O=Cc1ccc(CO)[nH]1 | O=CC1C=CC(CO)=N1 | 0.876 | 0.867 |
| O=Cc1ccc(CO)[nH]1 | OC=C1C=CC(CO)=N1 | 0.581 | 0.598 |
| O=Cc1ccc(Cc2ccccc2)[nH]1 | OC=C1C=CC(Cc2ccccc2)=N1 | 0.635 | 0.643 |
| O=Cc1ccc(Cc2ccccc2)[nH]1 | OC=c1ccc(=Cc2ccccc2)[nH]1 | 0.972 | 0.955 |
| O=Cc1ccc(Cc2ccccc2)[nH]1 | O=CC1C=CC(Cc2ccccc2)=N1 | 0.942 | 0.917 |
| O=Cc1ccc(Cc2ccccc2)[nH]1 | O=CC1C=CC(=Cc2ccccc2)N1 | 1.028 | 1.032 |